Distorted molecules: calculated positions (Å), relaxed positions (Å), forces (eV/Å, ±0.009) and work on the way back, half of force times distance (eV); atoms in the order of the SMILES, hydrogens last

C[S@@](=O)/C=C/COO:

atom x y z x0 y0 z0 Fx Fy Fz work
C1 -2.10 0.11 2.08 -2.10 0.10 2.06 0.05 -0.02 -0.73 0.01
S2 -1.93 -0.99 0.65 -1.96 -1.00 0.65 -1.54 0.23 -0.30 0.02
O3 -2.81 -0.43 -0.44 -2.82 -0.45 -0.41 0.59 -0.37 0.76 0.01
C4 -0.31 -0.56 0.25 -0.28 -0.57 0.25 0.91 -0.17 0.23 0.01
C5 -0.07 -0.04 -0.95 -0.04 -0.02 -0.94 1.66 -0.45 1.41 0.03
C6 1.31 0.29 -1.40 1.31 0.34 -1.45 -0.72 1.59 -2.22 0.10
O7 2.28 -0.01 -0.45 2.27 0.00 -0.46 0.27 -0.55 0.49 -0.01
O8 3.53 0.46 -1.00 3.54 0.47 -0.98 -0.32 0.65 0.02 0.00
H9 -3.09 -0.01 2.46 -3.10 -0.03 2.47 -0.36 -0.19 0.25 0.00
H10 -1.97 1.12 1.71 -1.95 1.12 1.72 0.12 0.21 -0.06 0.00
H11 -1.34 -0.15 2.80 -1.35 -0.17 2.81 0.23 -0.09 0.39 0.00
H12 0.47 -0.85 0.97 0.48 -0.83 0.97 -0.39 0.22 -0.38 0.00
H13 -0.86 0.16 -1.59 -0.88 0.18 -1.59 -1.01 0.29 -0.92 0.01
H14 1.48 -0.19 -2.40 1.52 -0.18 -2.38 0.23 -0.10 0.77 0.01
H15 1.33 1.38 -1.64 1.36 1.42 -1.65 0.10 -0.69 0.31 -0.01
H16 4.01 -0.36 -1.10 4.00 -0.37 -1.07 0.20 -0.57 -0.02 0.00

Sum of the work: 0.19 eV. Energy above the relaxed shape: 0.18 eV

O=C(O)[C@@H](Nc1ccncc1)[C@@H]1CO1:

atom x y z x0 y0 z0 Fx Fy Fz work
O1 -2.26 -0.12 -2.23 -2.26 -0.12 -2.23 -0.01 0.03 -0.03 0.00
C2 -2.02 -0.94 -1.39 -2.02 -0.94 -1.39 0.04 -0.02 0.03 0.00
O3 -2.64 -2.13 -1.31 -2.64 -2.13 -1.31 -0.02 0.00 0.00 0.00
C4 -0.99 -0.77 -0.28 -0.99 -0.77 -0.28 -0.02 0.00 0.01 0.00
N5 -0.32 0.48 -0.47 -0.32 0.48 -0.47 -0.02 0.09 -0.02 0.00
C6 1.05 0.60 -0.26 1.05 0.60 -0.26 0.48 0.06 0.05 0.00
C7 1.77 1.59 -0.94 1.77 1.59 -0.94 2.28 1.23 -0.54 0.00
C8 3.20 1.79 -0.78 3.13 1.70 -0.71 -6.15 -8.04 5.48 0.77
N9 3.83 0.91 0.12 3.83 0.91 0.12 0.33 1.61 -1.31 0.00
C10 3.12 -0.02 0.76 3.12 -0.02 0.76 -0.10 0.60 -0.53 0.00
C11 1.75 -0.22 0.61 1.75 -0.22 0.61 -0.08 0.01 -0.02 0.00
C12 -1.70 -0.89 1.06 -1.70 -0.89 1.06 -0.02 -0.03 -0.01 0.00
C13 -2.18 0.29 1.76 -2.18 0.29 1.76 0.01 0.00 -0.01 0.00
O14 -0.99 -0.40 2.18 -0.99 -0.40 2.18 0.01 0.00 0.01 0.00
H15 -3.28 -2.15 -2.03 -3.28 -2.15 -2.03 0.02 0.00 0.01 0.00
H16 -0.29 -1.61 -0.36 -0.29 -1.61 -0.36 0.01 -0.02 -0.01 0.00
H17 -0.67 0.98 -1.27 -0.67 0.98 -1.27 0.00 0.01 -0.02 0.00
H18 1.27 2.25 -1.63 1.27 2.25 -1.63 -0.29 -0.03 -0.04 0.00
H19 3.70 2.46 -1.24 3.70 2.46 -1.24 3.50 4.46 -3.02 0.00
H20 3.68 -0.65 1.44 3.68 -0.65 1.44 0.05 0.04 -0.03 0.00
H21 1.26 -0.97 1.21 1.26 -0.97 1.21 -0.01 0.00 0.00 0.00
H22 -2.21 -1.84 1.22 -2.21 -1.84 1.22 0.01 0.02 0.00 0.00
H23 -3.01 0.21 2.44 -3.01 0.21 2.44 0.00 0.00 0.00 0.00
H24 -1.99 1.26 1.33 -1.99 1.26 1.33 -0.01 0.00 0.00 0.00

Sum of the work: 0.77 eV. Energy above the relaxed shape: 0.70 eV

O=C1N[C@@H]([C@@H]2CO2)[C@H]1c1ccc(C(F)(F)F)cc1:

atom x y z x0 y0 z0 Fx Fy Fz work
O1 2.29 2.63 1.04 2.28 2.64 1.04 0.99 0.33 0.44 0.00
C2 1.20 2.59 0.57 1.19 2.57 0.54 -1.39 -0.90 -1.13 0.03
N3 0.61 3.15 -0.54 0.62 3.17 -0.54 0.16 0.23 0.45 0.00
C4 -0.67 2.49 -0.44 -0.66 2.47 -0.45 1.51 -2.14 -0.46 0.03
C5 -0.96 1.56 -1.62 -0.95 1.57 -1.62 1.69 0.93 0.56 0.01
C6 0.12 0.96 -2.42 0.11 0.99 -2.43 -2.62 0.97 0.21 0.03
O7 -0.64 2.11 -2.88 -0.63 2.12 -2.90 0.20 -0.11 -0.22 0.00
C8 -0.08 1.78 0.85 -0.10 1.78 0.84 -0.02 -0.48 -0.91 0.00
C9 -0.03 0.27 0.85 -0.03 0.28 0.86 2.41 0.75 -0.26 0.00
C10 1.20 -0.40 0.69 1.17 -0.40 0.71 -1.11 -0.29 0.45 0.02
C11 1.22 -1.78 0.73 1.20 -1.79 0.69 -2.47 0.42 -0.27 0.03
C12 -0.01 -2.50 0.83 0.02 -2.51 0.83 1.77 -0.23 0.03 0.03
C13 0.03 -4.00 0.82 0.04 -4.01 0.85 -0.74 0.55 1.26 0.01
F14 1.11 -4.48 0.24 1.14 -4.51 0.27 0.75 -0.33 -0.29 0.01
F15 -1.03 -4.51 0.22 -1.02 -4.52 0.22 -0.52 -0.25 -0.55 0.00
F16 -0.02 -4.48 2.09 0.01 -4.48 2.11 0.33 0.06 -0.28 0.00
C17 -1.21 -1.86 1.02 -1.19 -1.84 1.00 2.44 1.52 -0.52 0.04
C18 -1.15 -0.46 1.01 -1.21 -0.46 1.02 -3.38 0.02 0.56 0.10
H19 0.95 3.76 -1.23 0.97 3.82 -1.22 0.33 0.65 -0.62 0.02
H20 -1.50 3.12 -0.31 -1.50 3.13 -0.27 -1.14 1.09 0.45 0.01
H21 -1.88 1.06 -1.59 -1.91 1.06 -1.58 -1.17 -0.65 0.08 0.02
H22 -0.13 0.08 -2.93 -0.09 0.06 -2.97 -0.01 -1.03 -0.62 0.02
H23 1.11 1.17 -2.21 1.14 1.19 -2.18 2.05 0.37 0.51 0.04
H24 -0.50 2.14 1.75 -0.59 2.16 1.74 -0.86 0.43 1.19 0.04
H25 2.11 0.15 0.60 2.10 0.16 0.62 0.55 0.33 -0.08 0.00
H26 2.10 -2.31 0.59 2.14 -2.31 0.57 1.51 -0.84 -0.13 0.03
H27 -2.07 -2.39 1.11 -2.10 -2.40 1.11 -2.10 -1.04 0.25 0.04
H28 -2.13 0.06 1.16 -2.15 0.06 1.15 0.86 -0.32 -0.12 -0.01

Sum of the work: 0.58 eV. Energy above the relaxed shape: 0.57 eV